Relaxed molecules: computed positions (Å); atoms in the order of the SMILES, hydrogens last

## CC(=O)CC(=O)/N=C\C(F)F

Double bonds: C2=O3, C5=O6, N7=C8

18
CC(=O)CC(=O)/N=C\C(F)F
C 0.836 0.861 -2.645
C 0.494 0.542 -1.218
O 1.272 -0.001 -0.466
C -0.891 0.954 -0.749
C -1.108 0.578 0.696
O -1.110 1.379 1.597
N -1.421 -0.781 0.883
C -0.693 -1.542 1.585
C 0.607 -1.181 2.261
F 0.414 -1.281 3.600
F 1.527 -2.113 1.918
H 0.112 0.402 -3.315
H 1.835 0.504 -2.873
H 0.783 1.940 -2.801
H -1.637 0.473 -1.384
H -0.996 2.033 -0.852
H -1.009 -2.571 1.742
H 0.987 -0.195 2.021

## CC(C)[C@@H](C)O[N+](=O)[O-]

Double bond: N7=O8

20
CC(C)[C@@H](C)O[N+](=O)[O-]
C -0.095 2.027 -0.459
C -0.147 0.539 -0.794
C 0.964 0.176 -1.772
C -0.046 -0.291 0.481
C -1.114 -0.002 1.513
O -0.188 -1.664 0.020
N 0.339 -2.630 0.879
O 0.919 -2.257 1.871
O 0.143 -3.750 0.496
H -0.094 2.611 -1.378
H -0.944 2.347 0.139
H 0.820 2.267 0.087
H -1.114 0.317 -1.255
H 0.930 -0.875 -2.047
H 0.877 0.771 -2.680
H 1.942 0.383 -1.330
H 0.949 -0.184 0.909
H -0.972 0.989 1.938
H -1.062 -0.723 2.325
H -2.103 -0.050 1.058

## C=C(C)[C@@H]1NC(=O)[C@H]1c1ccncc1

Double bonds: C1=C2, C6=O7
Aromatic bonds: C9:C10, C9:C14, C10:C11, C11:N12, N12:C13, C13:C14

26
C=C(C)[C@@H]1NC(=O)[C@H]1c1ccncc1
C 3.323 0.190 0.997
C 2.115 -0.372 0.947
C 1.510 -1.114 2.099
C 1.246 -0.290 -0.271
N 1.791 0.418 -1.426
C 0.798 1.350 -1.508
O 0.566 2.237 -2.285
C 0.111 0.786 -0.246
C -1.312 0.346 -0.409
C -2.208 1.106 -1.158
C -3.525 0.675 -1.267
N -3.999 -0.433 -0.692
C -3.132 -1.154 0.023
C -1.796 -0.812 0.192
H 3.730 0.729 0.154
H 3.927 0.127 1.892
H 0.579 -0.641 2.421
H 2.188 -1.143 2.948
H 1.267 -2.140 1.816
H 0.858 -1.279 -0.529
H 2.538 0.192 -2.061
H 0.220 1.465 0.600
H -1.879 2.005 -1.657
H -4.234 1.248 -1.849
H -3.526 -2.050 0.485
H -1.153 -1.446 0.787

## CC(=O)[C@@H]1C(=O)N[C@@H]1N

Double bonds: C2=O3, C5=O6

17
CC(=O)[C@@H]1C(=O)N[C@@H]1N
C -2.380 0.720 0.394
C -0.967 0.762 -0.112
O -0.445 1.781 -0.510
C -0.215 -0.543 0.017
C 0.570 -0.558 1.354
O 0.257 -0.590 2.514
N 1.761 -0.523 0.694
C 1.170 -0.702 -0.662
N 1.505 0.188 -1.713
H -2.973 0.045 -0.225
H -2.379 0.318 1.409
H -2.812 1.715 0.382
H -0.883 -1.395 -0.089
H 2.685 -0.704 1.055
H 1.322 -1.724 -1.008
H 2.449 0.057 -2.040
H 1.335 1.151 -1.460